Isomers (computed, isolated molecules, 298.15 K, ±0.4 kcal/mol)

C12H24BrF2N3S

isomer: enthalpy above the lowest of these (kcal/mol)
CS[C@H](N)[C@]1(C[C@](C)(Br)N(C)C)C[C@@H](C(F)F)CN1: 1.3
CS[C@H](N)[C@]1(C[C@@](C)(Br)N(C)C)C[C@@H](C(F)F)CN1: 0.0
CS[C@H](N)[C@]1(C[C@@](C)(Br)N(C)C)C[C@H](C(F)F)CN1: 0.1
CS[C@H](N)[C@]1(C[C@](C)(Br)N(C)C)C[C@H](C(F)F)CN1: 0.9

C10H17N

C1C[C@H]2CCC[C@]23NC[C@@H]3C1: 20.2
C1C[C@H]2CC[C@@H]3NCC[C@]23C1: 3.5
CC(C)c1ccc(C(C)C)[nH]1: 1.8
C1C[C@H]2CC[C@@H]3CC[C@]23CN1: 20.8
CCc1ccc(C(C)(C)C)[nH]1: 1.0
CCC[C@H]1CCC[C@H](C#N)C1: 0.0
C#CN1CC[C@H](C(C)(C)C)C1: 52.2
C1C[C@H]2CC[C@@H]3CCN[C@]23C1: 2.5